Computed reaction thermochemistry (gas phase, 298.15 K, machine-learned potential, ±0.03 eV)

| reaction | type | reaction enthalpy (eV) | ΔG (eV) |
| --- | --- | --- | --- |
| CCCCC(CC(=O)OC)c1cccc([N+](=O)[O-])c1 + water (O) ⇌ CCCCC(CC(=O)OC)c1ccccc1 + nitric acid (O[N+](=O)[O-]) | reverse of the nitration of the aromatic ring with nitric acid | 1.322 | 1.233 |
| C#CC(C)CCc1ccccc1 + CCS(C)(=O)=O ⇌ C#CC(CCc1ccccc1)CCS(C)(=O)=O + methane (C) | reverse of the exchange of groups with methane | -0.116 | 0.016 |
| CN=C(C)C(O)CC(=O)O + water (O) ⇌ CC(=O)C(O)CC(=O)O + methylamine (CN) | reverse of the imine formation with methylamine | 0.076 | 0.029 |
| CC(=O)Oc1cc2cc(Cl)cc(N(C)C)c2[nH]1 + hydrogen chloride (Cl) ⇌ CC(=O)Oc1cc2cccc(N(C)C)c2[nH]1 + chlorine (ClCl) | reverse of the chlorination of the aromatic ring | 1.294 | 1.271 |
| acetic acid (CC(=O)O) + O=[N+]([O-])CC(O)CO ⇌ CC(=O)OCC(O)C[N+](=O)[O-] + water (O) | reverse of the hydrolysis of the C(=O)-O bond | -0.097 | -0.042 |
| O=CCC(O)(Cl)CCO + hydrogen chloride (Cl) ⇌ O=CCC(O)CCO + chlorine (ClCl) | reverse of the chlorination of a saturated carbon | 1.474 | 1.463 |